**Heats of reaction (calculated, isolated molecules, 298.15 K, from a machine-learned potential, ±3 kJ/mol)**

| reaction | type | ΔH (kJ/mol) |
| --- | --- | --- |
| CON1CCN(O)CC1 + chlorine, ClCl = CON1CCN(O)CC1Cl + hydrogen chloride, Cl | chlorination of a saturated carbon | -128.7 |
| 2-ethynylpyridine, C#Cc1ccccn1 + nitric acid, O[N+](=O)[O-] = C#Cc1cc([N+](=O)[O-])ccn1 + water, O | nitration of the aromatic ring with nitric acid | -114.6 |
| CCC(N)CC(=O)O = CCC(C)N + carbon dioxide, O=C=O | loss of carbon dioxide | -22.8 |